# Geometry (computed, gas phase, Å, at the energy minimum)

## CC(=O)OCC[C@@H]1c2nncnc2[C@H](CN)C[C@@H]1NO, C12H19N5O3

Rotational constants (GHz): 0.557, 0.209, 0.177

39
C12H19N5O3
H 0.86 -0.65 -1.12
H -1.43 -0.62 1.69
N 2.46 -0.70 1.38
N -1.18 0.30 1.35
H -0.20 2.51 2.65
N -0.70 3.13 2.02
C 3.35 1.20 2.25
H 4.10 1.64 2.90
N 3.39 -0.12 2.15
C -0.47 1.58 -0.61
N 2.50 2.03 1.64
H -1.76 -2.38 -0.17
H -1.53 -0.27 -0.66
H 1.29 2.80 -0.69
H -0.82 -3.87 -0.10
H -0.96 3.95 2.56
H 1.28 -2.63 0.18
H -1.69 -3.83 -4.62
C -0.78 -2.82 -0.38
C -1.40 -3.36 -2.58
H 0.15 -2.16 1.42
C 1.60 1.46 0.86
H -1.39 2.17 -0.57
H -0.23 1.45 -1.67
O -2.34 -3.97 -2.14
H -0.38 4.20 0.27
O -2.42 1.02 1.41
C 0.66 2.35 0.08
O -0.51 -2.72 -1.79
H 1.07 4.08 1.28
C 0.52 -0.65 -0.08
C 0.19 3.54 0.92
C 1.58 0.05 0.74
C -0.75 0.20 -0.04
H -0.01 -3.38 -4.20
H -1.25 -2.14 -4.31
C 0.34 -2.10 0.35
H -2.09 1.90 1.67
C -1.07 -3.17 -4.03

## CC(=O)OCC[C@@H]1c2nncnc2[C@H](CN)C[C@H]1NO, C12H19N5O3

Rotational constants (GHz): 0.472, 0.220, 0.193

39
C12H19N5O3
C -1.72 -1.16 0.42
H -1.11 -3.08 -1.63
H 2.17 1.10 -1.49
N -0.66 -3.76 -1.04
C -1.29 0.25 0.82
H 1.19 1.58 -2.89
H -0.90 1.30 2.49
O 1.25 2.87 -1.28
N -1.21 0.35 2.27
C 0.45 3.75 -1.90
C -1.04 -3.61 0.35
C 1.23 1.53 -1.81
H -0.10 5.80 -1.78
H -1.74 -1.21 -0.67
N 1.56 -2.76 1.18
H -2.74 -1.34 0.77
O -2.55 0.31 2.78
C 1.07 -0.52 0.63
C -0.80 -2.23 0.99
C 0.58 5.12 -1.29
H 1.61 5.46 -1.40
N 2.35 -0.19 0.64
H -0.87 1.28 -1.55
C 0.65 -1.84 0.92
C 0.05 0.76 -1.27
H -0.50 -4.36 0.93
H 0.34 -3.66 -1.15
N 3.27 -1.12 0.91
H 0.37 5.06 -0.22
O -0.27 3.47 -2.82
H -2.50 -0.36 3.47
H -1.01 -2.33 2.06
C 2.83 -2.35 1.16
H 0.02 -0.21 -1.77
H -2.11 -3.83 0.44
H 3.60 -3.09 1.36
H 0.46 1.50 0.70
C 0.09 0.56 0.26
H -2.01 0.97 0.42